Bond dissociation enthalpy by substituent (calculated, gas phase, 298.15 K, ±0.02 eV):

substituent: molecule; product; bond dissociation enthalpy (eV)
amino: CS(=O)(=O)CNC(=O)C(N)N; CS(=O)(=O)CN[C]=O + N[CH]N; 3.713
methyl: CC(N)C(=O)NCS(C)(=O)=O; C[CH]N + CS(=O)(=O)CN[C]=O; 3.694
acetoxy: CC(=O)OC(N)C(=O)NCS(C)(=O)=O; CC(=O)O[CH]N + CS(=O)(=O)CN[C]=O; 3.778
formyl: CS(=O)(=O)CNC(=O)C(N)C=O; CS(=O)(=O)CN[C]=O + N[CH]C=O; 2.925
vinyl: C=CC(N)C(=O)NCS(C)(=O)=O; C=C[CH]N + CS(=O)(=O)CN[C]=O; 3.028
bromo: CS(=O)(=O)CNC(=O)C(N)Br; CS(=O)(=O)CN[C]=O + N[CH]Br; 3.767
phenyl: CS(=O)(=O)CNC(=O)C(N)c1ccccc1; CS(=O)(=O)CN[C]=O + N[CH]c1ccccc1; 3.231
isopropyl: CC(C)C(N)C(=O)NCS(C)(=O)=O; CC(C)[CH]N + CS(=O)(=O)CN[C]=O; 3.712
hydroxy: CS(=O)(=O)CNC(=O)C(N)O; CS(=O)(=O)CN[C]=O + N[CH]O; 3.854
methylthio: CSC(N)C(=O)NCS(C)(=O)=O; CS[CH]N + CS(=O)(=O)CN[C]=O; 3.525
H: CS(=O)(=O)CNC(=O)CN; CS(=O)(=O)CN[C]=O + [CH2]N; 3.678
dimethylamino: CN(C)C(N)C(=O)NCS(C)(=O)=O; CN(C)[CH]N + CS(=O)(=O)CN[C]=O; 3.679